Calculated bonds broken and formed (gas phase, 298.15 K, bond dissociation enthalpies in kcal/mol, ±0.5 kcal/mol)

C#Cc1cccc(OCCC)c1 + ClCl → Cl + C#Cc1cc(Cl)cc(OCCC)c1
Broken: H-C in C#Cc1cccc(OCCC)c1 112.8, Cl-Cl in ClCl 57.8
Formed: H-Cl in Cl 103.0, C-Cl in C#Cc1cc(Cl)cc(OCCC)c1 96.7
ΔH = 170.6 - 199.7 = -29.1 kcal/mol

C=Cc1c[nH]c(C=O)n1 + Br → C=Cc1c[nH]c(Br)n1 + C=O
Broken: C-C in C=Cc1c[nH]c(C=O)n1 105.4, Br-H in Br 87.2
Formed: C-Br in C=Cc1c[nH]c(Br)n1 83.7, C-H in C=O 88.1
ΔH = 192.6 - 171.8 = 20.8 kcal/mol